Conformers (calculated, isolated molecules, atoms numbered as in the SMILES, hydrogens last, machine-learned potential, ±0.1 kcal/mol)

**CC(=O)N[C@@H]1CCCCC[C@@H]([C@@H](O)c2ccnc3[nH]ccc23)N1**

conformer: shape, ΔE (kcal/mol)
1: C1-C2-N4-C5 -177°; C2-N4-C5-C6 -168°; C10-C11-C12-O13 -171°; C11-C12-O13-H41 -60°; C11-C12-C14-C15 108°; hydrogen bond O13-H···O3 1.98 Å, 0.00
2: C1-C2-N4-C5 -177°; C2-N4-C5-C6 171°; C10-C11-C12-O13 168°; C11-C12-O13-H41 37°; C11-C12-C14-C15 106°; hydrogen bond O13-H···O3 2.05 Å; hydrogen bond N23-H···O13 2.11 Å, 0.41
3: C1-C2-N4-C5 -176°; C2-N4-C5-C6 -143°; C10-C11-C12-O13 73°; C11-C12-O13-H41 55°; C11-C12-C14-C15 -120°; hydrogen bond O13-H···N23 2.23 Å, 3.78
4: C1-C2-N4-C5 -178°; C2-N4-C5-C6 -86°; C10-C11-C12-O13 180°; C11-C12-O13-H41 179°; C11-C12-C14-C15 -80°; hydrogen bond N23-H···O13 2.12 Å, 4.07
5: C1-C2-N4-C5 -172°; C2-N4-C5-C6 -82°; C10-C11-C12-O13 -176°; C11-C12-O13-H41 170°; C11-C12-C14-C15 -78°, 4.84

**CC(=O)N[C@@H]1CCCCC[C@H]([C@@H](O)c2ccnc3[nH]ccc23)N1**

1: C1-C2-N4-C5 -166°; C2-N4-C5-C6 -82°; C10-C11-C12-O13 59°; C11-C12-O13-H41 172°; C11-C12-C14-C15 -80°, 0.00
2: C1-C2-N4-C5 -173°; C2-N4-C5-C6 -80°; C10-C11-C12-O13 -64°; C11-C12-O13-H41 -50°; C11-C12-C14-C15 -108°; hydrogen bond O13-H···N23 2.29 Å, 1.50
3: C1-C2-N4-C5 -178°; C2-N4-C5-C6 -167°; C10-C11-C12-O13 63°; C11-C12-O13-H41 170°; C11-C12-C14-C15 107°, 2.05
4: C1-C2-N4-C5 177°; C2-N4-C5-C6 -83°; C10-C11-C12-O13 64°; C11-C12-O13-H41 173°; C11-C12-C14-C15 112°, 2.22
5: C1-C2-N4-C5 178°; C2-N4-C5-C6 73°; C10-C11-C12-O13 -172°; C11-C12-O13-H41 40°; C11-C12-C14-C15 106°; hydrogen bond O13-H···N23 2.04 Å; hydrogen bond N23-H···O3 2.25 Å, 2.91

**CC(=O)N[C@@H]1CCCCC[C@H]([C@H](O)c2ccnc3[nH]ccc23)N1**

1: C1-C2-N4-C5 178°; C2-N4-C5-C6 -159°; C10-C11-C12-O13 -171°; C11-C12-O13-H41 -35°; C11-C12-C14-C15 79°; hydrogen bond O13-H···O3 1.95 Å; hydrogen bond N23-H···O13 2.18 Å, 0.00
2: C1-C2-N4-C5 173°; C2-N4-C5-C6 73°; C10-C11-C12-O13 -172°; C11-C12-O13-H41 37°; C11-C12-C14-C15 79°; hydrogen bond O13-H···N23 2.00 Å, 0.52
3: C1-C2-N4-C5 -176°; C2-N4-C5-C6 -82°; C10-C11-C12-O13 -173°; C11-C12-O13-H41 37°; C11-C12-C14-C15 77°; hydrogen bond O13-H···N23 2.05 Å, 0.54
4: C1-C2-N4-C5 171°; C2-N4-C5-C6 69°; C10-C11-C12-O13 -174°; C11-C12-O13-H41 39°; C11-C12-C14-C15 81°; hydrogen bond O13-H···N23 2.04 Å, 0.99
5: C1-C2-N4-C5 179°; C2-N4-C5-C6 -85°; C10-C11-C12-O13 58°; C11-C12-O13-H41 -179°; C11-C12-C14-C15 -93°, 1.69

**CCC/N=C/Cc1ccccc1**

1: C1-C2-C3-N4 -67°; C2-C3-N4-C5 118°; N4-C5-C6-C7 113°; C5-C6-C7-C8 110°, 0.00
2: C1-C2-C3-N4 -64°; C2-C3-N4-C5 118°; N4-C5-C6-C7 113°; C5-C6-C7-C8 103°, 0.01
3: C1-C2-C3-N4 177°; C2-C3-N4-C5 115°; N4-C5-C6-C7 112°; C5-C6-C7-C8 108°, 0.50
4: C1-C2-C3-N4 176°; C2-C3-N4-C5 116°; N4-C5-C6-C7 -122°; C5-C6-C7-C8 72°, 0.66
5: C1-C2-C3-N4 62°; C2-C3-N4-C5 118°; N4-C5-C6-C7 113°; C5-C6-C7-C8 107°, 0.67

**O=C(Nc1ccon1)[C@@H]1CCC[C@@H]2OCC[C@@H]21**

1: O1-C2-N3-C4 -5°; C2-N3-C4-C5 9°; O1-C2-C9-C10 -95°; C2 on C9 axial; O14 on C13 axial; C16 on C17 equatorial; hydrogen bond N3-H···O14 1.84 Å, 0.00
2: O1-C2-N3-C4 4°; C2-N3-C4-C5 -4°; O1-C2-C9-C10 23°; C2 on C9 equatorial; O14 on C13 equatorial; C16 on C17 axial, 0.77
3: O1-C2-N3-C4 0°; C2-N3-C4-C5 3°; O1-C2-C9-C10 -170°; C2 on C9 equatorial; O14 on C13 equatorial; C16 on C17 axial, 1.44
4: O1-C2-N3-C4 -1°; C2-N3-C4-C5 1°; O1-C2-C9-C10 115°; C2 on C9 equatorial; O14 on C13 equatorial; C16 on C17 axial, 2.13
5: O1-C2-N3-C4 -2°; C2-N3-C4-C5 5°; O1-C2-C9-C10 -70°; hydrogen bond N3-H···O14 1.84 Å, 3.55

**FC(F)[C@@H]1C[C@H]1C(F)F**

1: F1-C2-C4-C5 -82°; C5-C6-C7-F8 35°, 0.00
2: F1-C2-C4-C5 153°; C5-C6-C7-F8 155°, 0.93